# Computed geometry and vibrations (gas phase, Å, at the energy minimum)

## O=S(=O)(C/N=N/[C@@H]1C[C@@H]2CCC[C@@H]2CS1)c1ncn[nH]1, C11H17N5O2S2

Harmonic vibrations (cm^-1): 19, 25, 41, 55, 67, 75, 101, 118, 164, 167, 219, 247, 266, 273, 280, 308, 336, 353, 371, 374, 402, 432, 510, 526, 542, 560, 564, 599, 626, 648, 706, 719, 726, 762, 775, 788, 866, 876, 896, 907, 925, 938, 956, 973, 985, 1022, 1028, 1031, 1037, 1056, 1066, 1077, 1107, 1132, 1149, 1152, 1174, 1188, 1202, 1207, 1219, 1248, 1251, 1262, 1265, 1281, 1285, 1298, 1306, 1315, 1334, 1341, 1347, 1354, 1363, 1384, 1388, 1398, 1411, 1446, 1474, 1478, 1493, 1496, 1504, 1514, 1542, 1584, 3023, 3032, 3035, 3041, 3045, 3056, 3062, 3065, 3066, 3085, 3098, 3102, 3110, 3117, 3162, 3280, 3580
Zero-point energy: 186.2 kcal/mol
Entropy at 298.15 K (vibrations below 60 cm^-1 counted as 60): 584.5 J/(mol K)
Rotational constants (GHz): 0.681, 0.146, 0.136

37
O=S(=O)(C/N=N/[C@@H]1C[C@@H]2CCC[C@@H]2CS1)c1ncn[nH]1 C11H17N5O2S2
N 0.3043 -0.2057 -1.5530
H -2.6055 2.3933 3.1986
C 3.9925 -0.7271 -1.7400
H -0.1075 -1.8096 -0.2559
H -2.1219 -1.3285 1.6276
H -4.4209 -0.9301 1.2603
C -0.3584 1.3062 1.5602
H -0.5205 1.9734 0.7140
O 3.9896 0.6312 -3.9782
N 3.8602 -0.6384 -0.4079
H 2.0154 -1.2274 -3.9524
H -4.0917 0.4104 3.2862
N 1.0960 -1.0035 -2.0820
C -3.8108 -0.0316 1.1846
H 5.5564 -3.2270 -0.7378
C -1.7182 -0.3276 -0.2161
H -4.0721 0.4596 0.2438
H -1.8186 0.6732 -0.6425
O 2.8479 1.5222 -1.9433
C -1.6593 0.7410 2.1072
H 0.1848 1.8662 2.3203
H 3.3167 0.0313 0.1189
H -2.2877 -0.9974 -0.8641
H -2.7862 2.4636 1.4453
H -1.4399 0.2806 3.0728
N 4.6920 -1.7917 -2.0759
C -2.2987 -0.3441 1.1915
C 4.9758 -2.3308 -0.8631
C -2.7584 1.7882 2.3058
S 3.2139 0.4374 -2.8007
S 0.7458 -0.0352 1.0576
C 1.7195 -0.4325 -3.2732
N 4.4873 -1.6677 0.1777
C -4.0306 0.9479 2.3378
H 1.1013 0.3248 -3.7574
H -4.9411 1.5344 2.2282
C -0.2513 -0.7292 -0.2949

## O=S(=O)(CNC[C@@H]1C[C@@H]2CCCC[C@H]2O1)c1ccc(CCO)cn1, C17H26N2O4S

Harmonic vibrations (cm^-1): 26, 34, 43, 53, 59, 62, 79, 102, 112, 141, 151, 173, 189, 215, 228, 250, 263, 273, 284, 300, 322, 328, 347, 370, 378, 393, 405, 415, 438, 457, 475, 511, 517, 531, 582, 594, 628, 652, 654, 667, 702, 770, 788, 801, 820, 837, 846, 856, 862, 881, 887, 914, 921, 940, 948, 958, 964, 974, 1002, 1020, 1041, 1052, 1053, 1069, 1078, 1088, 1100, 1106, 1124, 1128, 1146, 1149, 1158, 1173, 1180, 1192, 1196, 1212, 1232, 1235, 1242, 1244, 1272, 1277, 1279, 1292, 1296, 1316, 1325, 1334, 1343, 1352, 1356, 1365, 1370, 1374, 1380, 1392, 1392, 1394, 1404, 1409, 1416, 1424, 1427, 1457, 1484, 1485, 1486, 1493, 1496, 1497, 1499, 1504, 1508, 1512, 1613, 1632, 2939, 2989, 2991, 3009, 3012, 3014, 3016, 3029, 3038, 3047, 3049, 3058, 3074, 3083, 3085, 3091, 3092, 3102, 3110, 3117, 3139, 3160, 3185, 3217, 3581, 3827
Zero-point energy: 268.0 kcal/mol
Entropy at 298.15 K (vibrations below 60 cm^-1 counted as 60): 660.7 J/(mol K)
Rotational constants (GHz): 0.258, 0.214, 0.137

50
O=S(=O)(CNC[C@@H]1C[C@@H]2CCCC[C@H]2O1)c1ccc(CCO)cn1 C17H26N2O4S
H -1.7141 0.2245 0.1369
H 0.7394 4.8984 -0.0638
H -3.2187 -0.6815 0.1232
H 0.3375 -0.7212 1.0415
H 2.4321 -1.6144 0.1316
C 1.3817 0.8133 -2.2398
C -0.6912 3.8436 1.1290
H -1.5916 0.2841 3.9917
N 2.2121 1.4917 -1.4538
H 0.4640 -1.0925 3.5028
H 0.0551 3.3270 1.7407
H 2.3974 3.1036 -0.1963
H -1.6219 2.1773 0.7463
H -0.5583 0.5163 -3.0945
H 3.5051 -2.2310 -2.3243
H -0.5295 -1.6279 -1.2136
C -0.0906 4.2083 -0.2268
C -0.8976 -2.4125 -0.5502
C 1.5306 -3.1399 -0.8793
H 0.0072 -4.2945 0.0824
H -1.6048 -3.0302 -1.1009
O 3.0557 -0.0662 -4.0696
C -2.5844 -0.0922 2.1132
C 0.3936 3.0033 -0.9784
C 0.2839 -3.2433 -0.0205
C -1.4655 -1.8110 0.7252
N 2.0665 -1.7904 -0.7913
H -0.9838 4.7519 1.6518
C -2.2891 -0.5392 0.6763
C -1.3185 0.0304 2.9673
O 1.0130 -1.3864 -3.5614
H -3.2472 -0.8323 2.5701
H -0.8496 4.7307 -0.8094
C -0.1887 -1.5716 1.5041
C -0.4444 2.2629 -1.8083
H -2.0333 -2.5786 1.2639
S 2.1050 -0.5616 -3.1195
C 2.9919 -1.4084 -1.8142
H -0.9989 -2.0739 3.4130
H 3.7255 -0.6919 -1.4531
O 0.5765 -2.7537 1.3069
H 1.2601 -3.3375 -1.9172
H -1.4720 2.5708 -1.9514
H -3.1207 0.8577 2.1174
H 2.2644 -3.8919 -0.5659
H -0.7136 0.8642 2.5954
C 0.0503 1.1329 -2.4497
O -1.8685 3.0673 1.0082
C 1.7110 2.5586 -0.8341
C -0.4631 -1.2427 2.9485

## O=S(=O)(CNC[C@@H]1C[C@H]2CCCC[C@H]2O1)c1ccc(CCO)cn1, C17H26N2O4S

Harmonic vibrations (cm^-1): 21, 25, 34, 35, 45, 65, 78, 79, 95, 126, 159, 161, 171, 187, 199, 233, 256, 261, 273, 283, 303, 332, 344, 364, 379, 389, 399, 411, 426, 449, 483, 502, 521, 534, 597, 611, 641, 679, 691, 716, 759, 764, 776, 790, 801, 818, 848, 852, 873, 874, 892, 908, 925, 929, 955, 963, 986, 999, 1015, 1031, 1042, 1043, 1058, 1064, 1069, 1087, 1092, 1096, 1112, 1119, 1125, 1146, 1155, 1180, 1186, 1191, 1213, 1220, 1234, 1237, 1243, 1249, 1262, 1285, 1290, 1301, 1309, 1310, 1318, 1319, 1321, 1345, 1346, 1351, 1357, 1373, 1374, 1378, 1387, 1393, 1404, 1418, 1424, 1431, 1448, 1455, 1476, 1488, 1494, 1496, 1500, 1501, 1502, 1506, 1512, 1531, 1611, 1633, 2975, 3001, 3014, 3020, 3023, 3025, 3038, 3040, 3046, 3048, 3058, 3058, 3060, 3071, 3076, 3076, 3078, 3088, 3107, 3112, 3120, 3157, 3182, 3221, 3540, 3859
Zero-point energy: 267.9 kcal/mol
Entropy at 298.15 K (vibrations below 60 cm^-1 counted as 60): 671.5 J/(mol K)
Rotational constants (GHz): 0.234, 0.181, 0.110

50
O=S(=O)(CNC[C@@H]1C[C@H]2CCCC[C@H]2O1)c1ccc(CCO)cn1 C17H26N2O4S
N 1.0044 -0.8952 -1.6755
H -2.8788 1.0662 -0.1586
C -1.6068 -0.3091 0.8387
H 0.0734 5.3326 -2.2516
H 4.0169 -1.6430 0.5952
H 0.2155 -1.3855 3.1483
H -3.6844 -0.8097 3.5631
C 0.7979 -2.3951 1.3506
C 3.1304 -2.2756 0.5738
C -2.9521 -0.2494 2.9788
H -1.2187 1.6215 0.0179
S 2.9054 -2.6844 -1.1818
H -3.8140 1.6718 3.4456
H -2.8203 2.8682 1.5024
C -0.1913 -1.5775 2.1548
C 1.3041 1.1440 -2.9282
C -2.4472 1.8826 1.7843
H -1.6349 -3.0522 1.4860
H -4.3933 0.9740 1.9418
H -2.0850 -0.0901 3.6263
H -3.4008 -1.4597 1.2453
H 1.8567 -0.7293 0.9093
C -2.5221 -1.0918 1.7785
H 4.1910 -0.6390 -2.7272
H -1.5727 2.0354 2.4201
H 1.7194 3.6893 -2.0357
O 1.8830 -3.6806 -1.3066
C 2.2929 -1.1591 -1.8844
O -0.3601 -0.2927 1.5326
H 0.1287 3.1362 -1.4901
C -2.0345 1.1128 0.5357
C -3.5031 1.1088 2.5648
O 4.2139 -2.9044 -1.7361
H -0.5189 0.4345 -2.0293
H -0.3322 2.2476 -3.7570
C 3.1620 -0.3419 -2.5921
O 0.0985 4.6462 -2.9193
H 0.9819 -3.3477 1.8541
H -1.8265 -2.6176 3.1864
C -1.5867 -2.2272 2.1983
H 0.3674 -2.6113 0.3682
H 3.2802 1.5037 -3.6897
H 1.2520 2.7885 -4.2971
C 0.5340 0.2358 -2.1959
C 2.6460 0.8354 -3.1219
H -1.4870 -0.8677 -0.0995
C 0.6960 2.4176 -3.4362
C 0.6933 3.4887 -2.3591
N 2.0498 -1.6570 1.2645
H 3.3767 -3.2477 1.0076